**Proton affinities, calculated (isolated molecules, 298.15 K, machine-learned potential, ±0.02 eV)**

CCCC=NCN:

ion formed	atom	proton affinity (eV)
CCCC=[NH+]CN	N	9.947
CCCC=NC[NH3+]	N	9.513

ONc1ccc(O)nc1:

ion formed	atom	proton affinity (eV)
ONc1ccc(O)[nH+]c1	N	9.566
O[NH2+]c1ccc(O)nc1	N	8.869

NC=CB(O)O:

ion formed	atom	proton affinity (eV)
[NH3+]C=CB(O)O	N	9.198
NC=CB(O)[OH2+]	O	8.283

CC(C)(C)C1NC1Br:

ion formed	atom	proton affinity (eV)
CC(C)(C)C1[NH2+]C1Br	N	9.358